# Electron affinities of radicals (calculated, isolated molecules, 298.15 K, ±2 kJ/mol)

radical                                      anion                                         electron affinity (kJ/mol)
[NH]Nc1nccnc1Br                              [NH-]Nc1nccnc1Br                              129
C[Si](C)(C)C([N]C1CCOC1)c1ncc(Cl)nc1C(N)=O   C[Si](C)(C)C([N-]C1CCOC1)c1ncc(Cl)nc1C(N)=O   171
N[N]c1nccnc1Br                               N[N-]c1nccnc1Br                               192
COC(=O)c1ccc(S([NH])(=O)=O)nc1               COC(=O)c1ccc(S([NH-])(=O)=O)nc1               349
C[Si](C)(C)C(NC1CCOC1)c1ncc(Cl)nc1C([NH])=O  C[Si](C)(C)C(NC1CCOC1)c1ncc(Cl)nc1C([NH-])=O  354